Calculated positions (Å) and forces (kJ/mol/Å, ±0.9), distorted molecules. Atoms in the order of the SMILES, hydrogens last

N#C[C@@](N)(C[N+](=O)[O-])c1ccc(N)cc1:

Energy above the relaxed shape: 35.4 kJ/mol

{"atoms": ["N", "C", "C", "N", "C", "N", "O", "O", "C", "C", "C", "C", "N", "C", "C", "H", "H", "H", "H", "H", "H", "H", "H", "H", "H"],
 "positions": [[2.925, -0.992, 1.715], [2.223, -0.287, 1.124], [1.293, 0.717, 0.437], [1.172, 1.918, 1.015], [1.807, 0.78, -1.05], [3.182, 1.366, -1.185], [3.645, 1.364, -2.311], [3.738, 1.81, -0.193], [-0.069, -0.047, 0.272], [-1.18, 0.742, -0.028], [-2.429, 0.167, -0.203], [-2.601, -1.214, -0.085], [-3.842, -1.797, -0.316], [-1.487, -2.002, 0.211], [-0.238, -1.424, 0.386], [2.091, 2.312, 1.173], [0.709, 1.815, 1.908], [1.146, 1.462, -1.58], [1.845, -0.171, -1.573], [-1.065, 1.813, -0.116], [-3.28, 0.793, -0.435], [-4.63, -1.192, -0.162], [-3.972, -2.699, 0.11], [-1.6, -3.073, 0.308], [0.605, -2.057, 0.63]],
 "forces": [[0.7, -11.3, -5.6], [-27.2, 79.2, 9.4], [48.2, -580.7, -290.0], [-15.0, 299.6, 178.9], [-20.2, 70.2, 77.3], [-5.5, -1.4, -18.9], [5.8, -0.1, 0.9], [1.0, 4.4, 6.2], [20.1, 96.9, 26.9], [-6.5, -12.0, 0.5], [-7.5, 1.4, -4.7], [0.0, 1.9, 1.0], [1.5, -1.4, 0.2], [-0.8, 4.8, -5.0], [24.6, 8.3, 4.1], [-7.9, 23.9, -1.5], [-6.4, 24.6, 3.4], [4.5, 1.6, -12.9], [-7.5, -8.4, 26.3], [-1.5, 0.6, 1.5], [-0.6, -0.7, -0.4], [-1.2, 1.1, 0.1], [-0.2, 0.1, 0.0], [1.1, -1.2, 0.1], [0.6, -1.2, 2.1]]}

Cc1ccc([C@@H]2CC[C@@H](O)C2)cc1:

Energy above the relaxed shape: 56.8 kJ/mol

{"atoms": ["C", "C", "C", "C", "C", "C", "C", "C", "C", "O", "C", "C", "C", "H", "H", "H", "H", "H", "H", "H", "H", "H", "H", "H", "H", "H", "H", "H", "H"],
 "positions": [[0.352, 1.879, -4.222], [0.182, 1.447, -2.79], [-0.322, 2.235, -1.849], [-0.481, 1.755, -0.524], [-0.087, 0.541, -0.147], [-0.26, 0.003, 1.24], [1.07, -0.474, 1.897], [0.742, -1.879, 2.456], [-0.774, -1.877, 2.621], [-1.188, -1.11, 3.721], [-1.267, -1.17, 1.365], [0.498, -0.317, -1.174], [0.617, 0.155, -2.463], [0.301, 2.98, -4.334], [1.326, 1.562, -4.712], [-0.438, 1.485, -4.908], [-0.592, 3.218, -2.13], [-0.913, 2.484, 0.17], [-0.638, 0.852, 1.839], [1.35, 0.211, 2.715], [1.848, -0.482, 1.188], [1.045, -2.619, 1.814], [1.222, -2.093, 3.42], [-1.162, -2.885, 2.691], [-0.802, -1.495, 4.494], [-1.117, -1.839, 0.504], [-2.246, -0.836, 1.392], [0.777, -1.319, -0.887], [1.027, -0.535, -3.184]],
 "forces": [[30.7, 44.9, -150.4], [143.3, -147.5, -259.1], [-57.3, 17.1, 177.1], [-76.3, 305.2, -58.5], [106.6, -307.4, -73.7], [-16.6, 99.6, 41.6], [-122.4, -2.3, 120.9], [-42.4, 190.1, 186.0], [-8.5, -25.7, -84.2], [-30.3, 49.1, -5.1], [276.0, -46.6, -28.0], [-87.7, 123.1, 107.3], [-3.7, -96.7, 88.0], [3.2, -49.8, 19.1], [-97.1, 23.1, 87.8], [40.4, 11.0, 68.7], [-39.7, 88.4, 8.5], [12.0, -50.6, 6.6], [2.7, -44.3, -11.3], [-10.6, -28.1, -41.7], [101.2, -10.6, -76.8], [55.3, -176.3, -165.3], [0.7, 14.8, -13.8], [-18.0, -34.2, 8.4], [21.6, -17.7, 62.5], [-19.2, 8.8, 21.8], [-186.8, 47.6, 16.9], [17.9, -8.4, -16.8], [5.1, 23.4, -36.2]]}

N#C[C@@H]1C(=O)OC[C@H]1c1ccc(Cl)cc1:

Energy above the relaxed shape: 190.1 kJ/mol

{"atoms": ["N", "C", "C", "C", "O", "O", "C", "C", "C", "C", "C", "C", "Cl", "C", "C", "H", "H", "H", "H", "H", "H", "H", "H"],
 "positions": [[2.296, 0.812, 2.914], [2.08, 0.207, 1.947], [1.813, -0.492, 0.664], [3.082, -0.915, -0.102], [4.206, -1.235, 0.367], [2.899, -0.852, -1.415], [1.364, -0.458, -1.737], [1.023, 0.347, -0.298], [-0.524, 0.243, -0.193], [-1.199, -0.895, -0.135], [-2.638, -0.811, 0.032], [-3.274, 0.443, 0.337], [-4.924, 0.528, 0.631], [-2.496, 1.653, 0.351], [-1.143, 1.519, 0.108], [1.342, -1.414, 0.93], [0.818, -1.349, -1.815], [1.419, 0.162, -2.636], [1.33, 1.254, -0.403], [-0.77, -1.843, -0.344], [-3.211, -1.775, 0.1], [-2.949, 2.56, 0.476], [-0.57, 2.387, 0.093]],
 "forces": [[-22.1, -35.0, -47.7], [39.5, 11.2, -22.4], [110.5, 58.8, 86.1], [401.4, -44.4, 122.8], [-392.7, 95.1, -109.9], [-268.3, 24.7, -89.9], [347.0, 208.3, 307.0], [-348.9, -756.0, -300.0], [256.1, 452.2, 157.5], [-380.5, -81.8, -31.7], [0.9, 17.2, 105.8], [265.7, -81.4, -84.4], [-107.5, -5.8, 16.7], [72.5, -381.3, -66.4], [-99.8, -208.2, -52.3], [-68.3, -59.2, -2.8], [-55.6, -110.0, -26.0], [-11.5, -22.1, 36.0], [183.7, 538.2, -30.3], [30.0, -66.0, 4.9], [42.3, 123.1, -21.4], [-100.0, 203.4, 49.2], [105.9, 118.8, -0.9]]}

C=C[C@@H](CC(C)=O)OC/C=C\CF:

Energy above the relaxed shape: 47.7 kJ/mol

{"atoms": ["C", "C", "C", "C", "C", "C", "O", "O", "C", "C", "C", "C", "F", "H", "H", "H", "H", "H", "H", "H", "H", "H", "H", "H", "H", "H", "H", "H"],
 "positions": [[1.712, 3.058, 1.223], [1.774, 1.972, 0.491], [0.558, 1.236, -0.002], [0.482, 1.158, -1.474], [-0.857, 0.459, -1.872], [-0.771, -0.486, -3.034], [-1.87, 0.706, -1.285], [0.597, -0.14, 0.448], [0.289, -0.276, 1.851], [0.231, -1.736, 2.124], [-0.633, -2.635, 1.549], [-1.672, -2.256, 0.541], [-1.329, -2.737, -0.669], [2.59, 3.641, 1.597], [0.766, 3.5, 1.6], [2.75, 1.598, 0.179], [-0.354, 1.7, 0.369], [0.446, 2.175, -1.918], [1.319, 0.604, -1.904], [-0.232, -0.085, -3.885], [-0.222, -1.37, -2.716], [-1.763, -0.759, -3.336], [1.003, 0.207, 2.435], [-0.641, 0.179, 2.022], [0.901, -2.154, 2.791], [-0.568, -3.654, 1.773], [-1.764, -1.151, 0.4], [-2.608, -2.657, 0.792]],
 "forces": [[0.4, 215.8, 177.5], [9.2, -62.4, -71.8], [59.7, -54.5, 118.8], [-92.0, -10.0, -128.4], [178.7, 38.7, -62.9], [-3.0, -12.6, 19.6], [-88.4, 6.7, 44.6], [2.0, 54.3, 14.1], [-4.1, -126.6, -202.8], [-218.0, -131.5, -144.7], [71.7, 294.3, 10.7], [83.1, 217.8, 78.9], [47.4, -91.1, -169.1], [-58.9, -81.2, -59.4], [45.8, -54.2, -50.8], [-24.8, -9.8, 0.0], [-6.2, 14.4, 14.9], [11.8, -49.0, 18.6], [1.7, 12.7, 9.3], [14.1, 33.9, -2.0], [-3.3, -10.2, 11.3], [-41.4, -25.2, -13.9], [131.5, 74.3, 98.6], [-145.3, 71.3, 31.8], [136.2, -50.8, 127.0], [21.8, -129.8, 41.9], [3.1, -79.7, 47.3], [-132.9, -55.5, 40.6]]}